Molecules relaxed and distorted: calculated positions (Å); atoms in the order of the SMILES, hydrogens last

**O=C(CC1CCC1)/N=C/c1ccccc1**

0.15 eV higher:
atom x y z
O1 -1.40 -1.56 -0.11
C2 -0.74 -0.64 -0.55
C3 -1.31 0.49 -1.37
C4 -2.82 0.48 -1.42
C5 -3.53 1.66 -2.12
C6 -4.63 1.58 -1.03
C7 -3.61 0.83 -0.14
N8 0.66 -0.57 -0.39
C9 1.10 -0.88 0.77
C10 2.53 -0.91 1.09
C11 3.50 -0.59 0.13
C12 4.84 -0.65 0.46
C13 5.23 -1.03 1.74
C14 4.28 -1.34 2.70
C15 2.93 -1.28 2.37
H16 -0.97 1.35 -0.99
H17 -0.87 0.41 -2.37
H18 -3.18 -0.46 -1.82
H19 -2.95 2.58 -2.02
H20 -3.83 1.54 -3.16
H21 -5.44 0.93 -1.34
H22 -5.04 2.51 -0.66
H23 -3.96 0.01 0.48
H24 -3.05 1.53 0.48
H25 0.41 -1.14 1.57
H26 3.18 -0.30 -0.86
H27 5.59 -0.40 -0.28
H28 6.29 -1.07 1.99
H29 4.58 -1.63 3.69
H30 2.18 -1.53 3.11

Relaxed:
atom x y z
O1 -1.40 -1.56 -0.11
C2 -0.74 -0.64 -0.55
C3 -1.31 0.49 -1.37
C4 -2.82 0.48 -1.42
C5 -3.53 1.66 -2.12
C6 -4.63 1.58 -1.03
C7 -3.61 0.83 -0.14
N8 0.66 -0.57 -0.39
C9 1.10 -0.88 0.77
C10 2.53 -0.91 1.09
C11 3.50 -0.59 0.13
C12 4.84 -0.65 0.46
C13 5.23 -1.03 1.74
C14 4.28 -1.34 2.70
C15 2.93 -1.28 2.37
H16 -0.93 1.43 -0.95
H17 -0.87 0.41 -2.37
H18 -3.18 -0.46 -1.82
H19 -2.95 2.58 -2.02
H20 -3.83 1.54 -3.16
H21 -5.44 0.93 -1.34
H22 -5.04 2.51 -0.66
H23 -3.96 0.01 0.48
H24 -3.05 1.53 0.48
H25 0.41 -1.14 1.57
H26 3.18 -0.30 -0.86
H27 5.59 -0.40 -0.28
H28 6.29 -1.07 1.99
H29 4.58 -1.63 3.69
H30 2.18 -1.53 3.11

**C=C(C#N)/C=C\C(C)(C)C**

0.49 eV higher:
atom x y z
C1 0.47 3.36 0.31
C2 -0.12 2.23 0.02
C3 -0.46 2.01 -1.40
N4 -0.73 1.83 -2.48
C5 -0.61 1.27 1.03
C6 -0.60 -0.06 1.05
C7 -0.02 -1.12 0.12
C8 1.28 -0.58 -0.60
C9 0.31 -2.33 0.91
C10 -1.04 -1.46 -0.95
H11 0.75 3.58 1.37
H12 0.81 4.06 -0.42
H13 -1.07 1.76 1.89
H14 -1.03 -0.49 1.88
H15 1.77 -1.44 -1.12
H16 1.96 -0.29 0.19
H17 1.14 0.21 -1.26
H18 -0.57 -2.74 1.35
H19 1.01 -2.08 1.67
H20 0.71 -3.13 0.27
H21 -1.97 -1.79 -0.49
H22 -0.65 -2.29 -1.65
H23 -1.33 -0.64 -1.63

Relaxed:
atom x y z
C1 0.50 3.36 0.33
C2 -0.14 2.23 0.01
C3 -0.46 2.01 -1.38
N4 -0.75 1.85 -2.49
C5 -0.63 1.27 1.02
C6 -0.60 -0.07 1.03
C7 -0.01 -1.08 0.08
C8 1.28 -0.60 -0.58
C9 0.32 -2.33 0.90
C10 -1.05 -1.45 -0.99
H11 0.72 3.58 1.37
H12 0.81 4.07 -0.42
H13 -1.07 1.76 1.89
H14 -1.07 -0.51 1.90
H15 1.73 -1.43 -1.14
H16 2.00 -0.27 0.17
H17 1.12 0.21 -1.29
H18 -0.58 -2.73 1.38
H19 1.05 -2.10 1.68
H20 0.73 -3.10 0.26
H21 -1.96 -1.82 -0.52
H22 -0.65 -2.25 -1.62
H23 -1.30 -0.60 -1.62

**C=C(CO/C=C/OC(F)(F)F)C(=O)O**

Relaxed:
atom x y z
C1 -0.06 1.32 1.38
C2 -1.18 0.79 0.87
C3 -1.55 0.82 -0.59
O4 -0.55 1.40 -1.41
C5 0.49 0.62 -1.75
C6 0.74 -0.62 -1.33
O7 1.83 -1.28 -1.90
C8 2.81 -1.61 -1.03
F9 2.36 -2.39 -0.05
F10 3.35 -0.54 -0.45
F11 3.75 -2.25 -1.69
C12 -2.18 0.11 1.72
O13 -3.19 -0.39 1.28
O14 -1.88 0.11 3.03
H15 0.65 1.81 0.73
H16 0.14 1.28 2.44
H17 -1.80 -0.18 -0.94
H18 -2.44 1.44 -0.72
H19 1.15 1.10 -2.45
H20 0.17 -1.20 -0.62
H21 -2.61 -0.36 3.47

0.50 eV higher:
atom x y z
C1 -0.06 1.35 1.35
C2 -1.19 0.83 0.90
C3 -1.53 0.84 -0.54
O4 -0.57 1.40 -1.39
C5 0.47 0.62 -1.75
C6 0.76 -0.62 -1.37
O7 1.84 -1.27 -1.90
C8 2.84 -1.61 -1.04
F9 2.35 -2.39 -0.02
F10 3.37 -0.56 -0.46
F11 3.74 -2.25 -1.72
C12 -2.14 0.12 1.72
O13 -3.22 -0.38 1.26
O14 -1.90 0.11 3.04
H15 0.67 1.79 0.75
H16 0.11 1.27 2.43
H17 -1.81 -0.19 -0.92
H18 -2.43 1.46 -0.71
H19 1.14 1.13 -2.47
H20 0.16 -1.17 -0.62
H21 -2.59 -0.35 3.47

**OC[C@@H]1C[C@@H]1B(O)O**

Relaxed:
atom x y z
O1 0.34 -2.24 -0.88
C2 -0.36 -1.75 0.25
C3 0.39 -0.68 1.00
C4 -0.37 0.47 1.56
C5 0.60 0.70 0.40
B6 0.08 1.16 -0.99
O7 0.47 2.34 -1.56
O8 -0.79 0.39 -1.71
H9 0.21 -1.58 -1.57
H10 -0.49 -2.61 0.91
H11 -1.34 -1.39 -0.03
H12 1.23 -1.03 1.59
H13 -1.42 0.52 1.33
H14 -0.09 0.87 2.52
H15 1.53 1.16 0.72
H16 1.07 2.84 -1.02
H17 -1.05 0.83 -2.52

1.29 eV higher:
atom x y z
O1 0.34 -2.23 -0.86
C2 -0.32 -1.77 0.29
C3 0.47 -0.65 1.04
C4 -0.32 0.39 1.56
C5 0.53 0.67 0.41
B6 0.15 1.24 -0.98
O7 0.48 2.37 -1.56
O8 -0.75 0.34 -1.74
H9 0.20 -1.64 -1.57
H10 -0.43 -2.70 0.87
H11 -1.34 -1.46 0.00
H12 1.19 -1.04 1.58
H13 -1.40 0.54 1.32
H14 -0.08 0.87 2.44
H15 1.58 1.16 0.70
H16 1.07 2.84 -1.02
H17 -1.06 0.82 -2.53

**C#CCC[C@@](N)(C#N)Oc1ccccc1**

0.70 eV higher:
atom x y z
C1 2.04 3.28 -0.48
C2 1.60 2.60 -1.24
C3 1.01 1.64 -2.32
C4 -0.49 1.34 -2.17
C5 -0.86 0.62 -0.88
N6 -0.88 1.50 0.24
C7 -2.24 0.06 -1.03
N8 -3.29 -0.38 -1.18
O9 0.06 -0.49 -0.80
C10 0.04 -1.21 0.38
C11 -0.87 -2.25 0.56
C12 -0.83 -2.99 1.74
C13 0.10 -2.69 2.73
C14 1.01 -1.65 2.53
C15 0.98 -0.91 1.36
H16 2.46 3.93 0.24
H17 1.56 0.70 -2.30
H18 1.16 2.09 -3.30
H19 -1.08 2.26 -2.22
H20 -0.78 0.71 -3.01
H21 -1.12 1.02 1.10
H22 0.01 1.97 0.35
H23 -1.58 -2.48 -0.22
H24 -1.53 -3.79 1.88
H25 0.13 -3.27 3.64
H26 1.74 -1.43 3.29
H27 1.69 -0.11 1.18

Relaxed:
atom x y z
C1 2.04 3.28 -0.48
C2 1.57 2.54 -1.31
C3 1.01 1.64 -2.32
C4 -0.49 1.34 -2.17
C5 -0.86 0.62 -0.88
N6 -0.88 1.50 0.24
C7 -2.24 0.06 -1.03
N8 -3.29 -0.38 -1.18
O9 0.06 -0.49 -0.80
C10 0.04 -1.21 0.38
C11 -0.87 -2.25 0.56
C12 -0.83 -2.99 1.74
C13 0.10 -2.69 2.73
C14 1.01 -1.65 2.53
C15 0.98 -0.91 1.36
H16 2.46 3.93 0.24
H17 1.56 0.70 -2.30
H18 1.16 2.09 -3.30
H19 -1.08 2.26 -2.22
H20 -0.78 0.71 -3.01
H21 -1.12 1.02 1.10
H22 0.01 1.97 0.35
H23 -1.58 -2.48 -0.22
H24 -1.53 -3.79 1.88
H25 0.13 -3.27 3.64
H26 1.74 -1.43 3.29
H27 1.69 -0.11 1.18

**O=[N+]([O-])[C@H]1CC[C@H](CCO)CC1**

0.49 eV higher:
atom x y z
O1 -1.02 -3.52 1.58
N2 -0.23 -2.85 2.14
O3 0.38 -3.22 3.19
C4 0.12 -1.50 1.60
C5 0.70 -1.64 0.22
C6 1.00 -0.26 -0.38
C7 -0.24 0.65 -0.37
C8 0.02 2.03 -0.95
C9 0.56 2.08 -2.37
O10 -0.40 1.40 -3.15
C11 -0.85 0.72 0.99
C12 -1.18 -0.67 1.58
H13 0.85 -1.05 2.29
H14 0.01 -2.15 -0.42
H15 1.59 -2.24 0.28
H16 1.38 -0.40 -1.42
H17 1.76 0.27 0.23
H18 -0.98 0.18 -1.07
H19 0.77 2.52 -0.24
H20 -0.89 2.60 -0.92
H21 0.68 3.08 -2.65
H22 1.52 1.58 -2.41
H23 -0.11 1.48 -4.12
H24 -1.80 1.31 0.98
H25 -0.13 1.26 1.68
H26 -1.94 -1.17 0.97
H27 -1.62 -0.58 2.57

Relaxed:
atom x y z
O1 -1.02 -3.53 1.56
N2 -0.20 -2.85 2.16
O3 0.39 -3.20 3.17
C4 0.10 -1.49 1.61
C5 0.69 -1.63 0.21
C6 0.99 -0.25 -0.36
C7 -0.26 0.63 -0.39
C8 0.03 2.03 -0.92
C9 0.56 2.07 -2.34
O10 -0.39 1.42 -3.18
C11 -0.86 0.72 1.01
C12 -1.17 -0.65 1.59
H13 0.83 -1.08 2.30
H14 -0.03 -2.15 -0.42
H15 1.60 -2.23 0.25
H16 1.39 -0.37 -1.37
H17 1.76 0.24 0.24
H18 -0.99 0.16 -1.05
H19 0.76 2.53 -0.27
H20 -0.89 2.63 -0.88
H21 0.69 3.11 -2.65
H22 1.53 1.57 -2.41
H23 -0.09 1.48 -4.08
H24 -1.78 1.32 0.98
H25 -0.16 1.25 1.67
H26 -1.91 -1.16 0.98
H27 -1.57 -0.57 2.60